**Cactus cut from gold, Au38, computed**

Root-mean-square spreads of the atoms along three axes (Å): as cut 4.3 × 2.6 × 1.4, relaxed 2.9 × 2.6 × 1.7

Energy released: 14.2 eV, error not measured

* * *

**Cup cut from silicon carbide, C35H76Si32, heated, 1.5 ps at each temperature**

| temperature (K) | bonds left from before heating | pieces | outcome |
| --- | --- | --- | --- |
| 300 | 100% | 1 | holds its shape |
| 700 | 100% | 1 | holds its shape |
| 1100 | 100% | 1 | holds its shape |
| 1600 | 98% | 1 | holds its shape |
| 2200 | 98% | 1 | holds its shape |

* * *

**Heart cut from zinc sulfide, Zn10S10, heated, 1.5 ps at each temperature**

temperature (K)  bonds left from before heating  pieces  outcome
300              100%                            1       bends but holds
700              96%                             1       bends but holds
1100             92%                             1       bends but holds
1600             88%                             1       bends but holds
2200             76%                             1       rearranges

* * *

**Spiral cut from different solids and heated, 1.5 ps at each temperature**

cut from	atoms	300 K	700 K	1100 K	1600 K	2200 K
potassium bromide	K19Br19	loses its shape without heat	loses its shape without heat	loses its shape without heat	loses its shape without heat	loses its shape without heat
silver chloride	Ag15Cl15	loses its shape without heat	loses its shape without heat	loses its shape without heat	loses its shape without heat	loses its shape without heat
silver	Ag56	loses its shape without heat	loses its shape without heat	loses its shape without heat	loses its shape without heat	loses its shape without heat
table salt	Na21Cl21	loses its shape without heat	loses its shape without heat	loses its shape without heat	loses its shape without heat	loses its shape without heat
copper	Cu44	loses its shape without heat	loses its shape without heat	loses its shape without heat	loses its shape without heat	loses its shape without heat
silver chloride	Ag21Cl21	loses its shape without heat	loses its shape without heat	loses its shape without heat	loses its shape without heat	loses its shape without heat
potassium bromide	K23Br23	loses its shape without heat	loses its shape without heat	loses its shape without heat	loses its shape without heat	loses its shape without heat
calcium oxide	Ca17O17	loses its shape without heat	loses its shape without heat	loses its shape without heat	loses its shape without heat	loses its shape without heat
silver	Ag42	loses its shape without heat	loses its shape without heat	loses its shape without heat	loses its shape without heat	loses its shape without heat
lithium fluoride	Li22F22	loses its shape without heat	loses its shape without heat	loses its shape without heat	loses its shape without heat	loses its shape without heat
gold	Au42	loses its shape without heat	loses its shape without heat	loses its shape without heat	loses its shape without heat	loses its shape without heat
magnesium oxide	Mg23O23	loses its shape without heat	loses its shape without heat	loses its shape without heat	loses its shape without heat	loses its shape without heat
calcium oxide	Ca12O12	loses its shape without heat	loses its shape without heat	loses its shape without heat	loses its shape without heat	loses its shape without heat
lithium fluoride	Li17F17	loses its shape without heat	loses its shape without heat	loses its shape without heat	loses its shape without heat	loses its shape without heat
silver	Ag46	loses its shape without heat	loses its shape without heat	loses its shape without heat	loses its shape without heat	loses its shape without heat
silver chloride	Ag18Cl18	loses its shape without heat	loses its shape without heat	loses its shape without heat	loses its shape without heat	loses its shape without heat
silver	Ag50	loses its shape without heat	loses its shape without heat	loses its shape without heat	loses its shape without heat	loses its shape without heat
silver	Ag48	loses its shape without heat	loses its shape without heat	loses its shape without heat	loses its shape without heat	loses its shape without heat
silver	Ag40	loses its shape without heat	loses its shape without heat	loses its shape without heat	loses its shape without heat	loses its shape without heat
gold	Au42	loses its shape without heat	loses its shape without heat	loses its shape without heat	loses its shape without heat	loses its shape without heat
silver	Ag48	loses its shape without heat	loses its shape without heat	loses its shape without heat	loses its shape without heat	loses its shape without heat

* * *

**Starfish cut from copper, Cu48**

Root-mean-square spreads of the atoms along three axes (Å): as cut 4.2 × 3.6 × 1.3, relaxed 2.7 × 2.3 × 1.9

Energy released: 24.5 eV, error not measured

* * *

**Windmill cut from silver chloride, Ag21Cl21**

Root-mean-square spreads of the atoms along three axes (Å): as cut 5.1 × 3.5 × 1.3, relaxed 4.3 × 2.5 × 1.7

Energy released: 13.6 eV, ±2%

As cut (Å):
Ag -8.13 -0.01 -2.73
Cl -8.15 2.72 -2.72
Ag -8.11 2.72 0.01
Ag -5.41 0.02 -0.02
Ag -5.39 2.73 -2.68
Cl -5.40 2.66 -0.00
Ag -5.38 2.66 8.08
Cl -2.70 -0.02 -10.79
Ag -2.70 0.01 -8.10
Cl -2.72 -0.01 -5.38
Ag -2.69 -0.00 -2.70
Cl -2.68 0.03 -0.01
Ag -2.69 -0.01 2.69
Cl -2.70 -0.01 5.42
Ag -2.72 2.68 -10.79
Cl -2.68 2.68 -8.10
Ag -2.70 2.68 -5.39
Cl -2.70 2.71 -2.70
Ag -2.68 2.76 -0.04
Cl -2.71 2.66 2.70
Ag -2.72 2.71 5.37
Cl -2.72 2.67 8.13
Ag 0.01 -0.00 -10.81
Cl -0.04 -0.01 -8.08
Ag 0.03 -0.01 -5.39
Cl 0.01 -0.01 -2.69
Ag 0.00 -0.01 0.00
Cl 0.00 0.01 2.73
Cl 0.01 2.72 -10.81
Ag -0.02 2.69 -8.10
Cl -0.00 2.70 -5.42
Ag -0.02 2.67 -2.70
Cl 0.01 2.69 -0.01
Cl 2.71 -0.00 -0.00
Ag 2.71 -0.01 2.72
Cl 2.67 2.70 -8.11
Ag 2.70 2.72 -5.43
Ag 2.71 2.67 -0.02
Cl 2.70 2.72 2.71
Cl 5.43 -0.01 2.66
Ag 5.38 2.69 2.76
Cl 8.13 2.72 2.70

Relaxed (Å):
Ag -4.38 -0.08 -3.63
Cl -6.77 3.17 -4.96
Ag -6.89 1.38 -3.49
Ag -5.25 0.86 -0.86
Ag -4.41 2.65 -4.41
Cl -6.84 -0.46 -2.01
Ag -0.70 1.38 4.67
Cl -4.44 -0.76 -8.28
Ag -3.91 -1.67 -6.13
Cl -4.32 -2.53 -3.89
Ag -2.69 1.73 -2.19
Cl -3.75 2.21 0.36
Ag -2.67 2.67 2.98
Cl -3.00 0.88 4.54
Ag -3.43 1.23 -7.52
Cl -2.72 3.25 -6.42
Ag -2.15 1.10 -4.92
Cl -2.94 4.16 -2.77
Ag -1.47 3.47 -0.04
Cl -1.70 4.76 2.16
Ag 0.37 3.57 2.86
Cl 1.54 2.17 4.65
Ag -1.05 -0.88 -7.34
Cl -1.34 -2.86 -6.06
Ag -1.68 -1.65 -3.91
Cl -1.65 -0.49 -1.67
Ag 0.48 0.76 -1.17
Cl -0.25 1.08 1.36
Cl -0.76 1.02 -8.74
Ag 0.13 2.41 -6.97
Cl 0.22 0.38 -4.84
Ag 1.75 2.17 -3.67
Cl 0.45 3.62 -1.58
Cl 2.94 1.01 -1.80
Ag 2.03 0.97 2.10
Cl 1.19 3.96 -5.40
Ag -0.86 4.00 -4.04
Ag 2.67 2.82 -0.14
Cl 2.71 4.35 1.78
Cl 4.43 1.11 2.06
Ag 4.15 3.15 3.31
Cl 5.58 2.64 4.98